Enthalpies of homolysis (calculated, gas phase, 298.15 K, some bonds left out, ±0.5 kcal/mol)

**O=C(CO)COP(=O)(O)O**

bond	radicals formed	enthalpy of homolysis (kcal/mol)
O-P	O=C(CO)CO[P](=O)O + [OH] (hydroxyl radical)	125.7
O-H	[O]P(=O)(O)OCC(=O)CO + [H] (hydrogen atom)	117.7
O-P	[O]CC(=O)CO + O=[P](O)O	114.9
O-H	[O]CC(=O)COP(=O)(O)O + [H] (hydrogen atom)	107.4
C-H	O=C([CH]OP(=O)(O)O)CO + [H] (hydrogen atom)	90.0
C-O	[CH2]C(=O)COP(=O)(O)O + [OH] (hydroxyl radical)	88.2
C-C	O=[C]CO + [CH2]OP(=O)(O)O	87.0
C-O	[CH2]C(=O)CO + [O]P(=O)(O)O	87.0
C-C	O=[C]COP(=O)(O)O + [CH2]O	84.1
C-H	O=C([CH]O)COP(=O)(O)O + [H] (hydrogen atom)	80.0

**CB(C)CC1CO1**

bond	radicals formed	enthalpy of homolysis (kcal/mol)
C-B	[CH3] (methyl radical) + C[B]CC1CO1	104.0
C-H	CB(C)CC1[CH]O1 + [H] (hydrogen atom)	103.5
C-H	CB(C)C[C]1CO1 + [H] (hydrogen atom)	101.8
C-B	C[B]C + [CH2]C1CO1	100.1
C-H	[CH2]B(C)CC1CO1 + [H] (hydrogen atom)	96.2
C-H	CB(C)[CH]C1CO1 + [H] (hydrogen atom)	90.6
C-C	[CH2]B(C)C + [CH]1CO1	89.8

**CN(CN)C(=O)CN**

bond	radicals formed	enthalpy of homolysis (kcal/mol)
N-H	CN(C[NH])C(=O)CN + [H] (hydrogen atom)	101.2
N-H	CN(CN)C(=O)C[NH] + [H] (hydrogen atom)	99.6
C-H	[CH2]N(CN)C(=O)CN + [H] (hydrogen atom)	93.3
C-H	CN([CH]N)C(=O)CN + [H] (hydrogen atom)	91.4
C-N	C[N]CN + NC[C]=O	89.8
C-N	[CH3] (methyl radical) + NC[N]C(=O)CN	88.5
C-N	C[N]C(=O)CN + [CH2]N	85.2
C-N	[CH2]C(=O)N(C)CN + [NH2] (amino radical)	82.9
C-H	CN(CN)C(=O)[CH]N + [H] (hydrogen atom)	80.6
C-N	[CH2]N(C)C(=O)CN + [NH2] (amino radical)	80.5
C-C	CN([C]=O)CN + [CH2]N	78.6

**CP(C)C1C=CNC=C1**

bond	radicals formed	enthalpy of homolysis (kcal/mol)
C-H	CP(C)C1[C]=CNC=C1 + [H] (hydrogen atom)	113.7
C-H	CP(C)C1C=[C]NC=C1 + [H] (hydrogen atom)	111.4
C-H	[CH2]P(C)C1C=CNC=C1 + [H] (hydrogen atom)	96.7
N-H	CP(C)C1C=C[N]C=C1 + [H] (hydrogen atom)	79.4
C-P	[CH3] (methyl radical) + C[P]C1C=CNC=C1	73.9
C-H	CP(C)[C]1C=CNC=C1 + [H] (hydrogen atom)	70.6
C-P	C[P]C + [CH]1C=CNC=C1	45.7

**COC(=O)c1cocc1CN**

bond	radicals formed	enthalpy of homolysis (kcal/mol)
C-H	COC(=O)c1co[c]c1CN + [H] (hydrogen atom)	120.6
C-H	COC(=O)c1[c]occ1CN + [H] (hydrogen atom)	120.2
C-C	CO[C]=O + NCc1[c]coc1	116.6
C-C	COC(=O)c1[c]coc1 + [CH2]N	105.5
N-H	COC(=O)c1cocc1C[NH] + [H] (hydrogen atom)	101.2
C-O	C[O] (methoxy radical) + NCc1cocc1[C]=O	100.6
C-O	[CH3] (methyl radical) + NCc1cocc1C([O])=O	89.0
C-H	COC(=O)c1cocc1[CH]N + [H] (hydrogen atom)	82.5
C-N	[CH2]c1cocc1C(=O)OC + [NH2] (amino radical)	75.8